# Reaction enthalpies from bond strengths (calculated, gas phase, 298.15 K, bond dissociation enthalpies in kcal/mol, ±0.4 kcal/mol)

CCC(N)O + OO (hydrogen peroxide) → CO (methanol) + NC(O)CO: ΔH -47.9 kcal/mol
  broken: C-C in CCC(N)O 90.3, O-O in OO (hydrogen peroxide) 50.1
  formed: C-O in CO (methanol) 91.8, C-O in NC(O)CO 96.5

CCCC(N)CF + F (hydrogen fluoride) → CCCC(N)F + CF (fluoromethane): ΔH 5.2 kcal/mol
  broken: C-C in CCCC(N)CF 86.1, F-H in F (hydrogen fluoride) 136.3
  formed: C-F in CCCC(N)F 116.2, C-H in CF (fluoromethane) 101.0